# Tautomeric equilibria (computed, isolated molecules, 298.15 K, machine-learned potential, ±0.4 kcal/mol)

{"tautomer_a": "O=[N+]([O-])C1NC1=CO", "tautomer_b": "O=CC1NC1[N+](=O)[O-]", "delta_h_a_to_b_kcal_per_mol": -19.3, "delta_g_a_to_b_kcal_per_mol": -19.1}
{"tautomer_a": "[O-][N+](O)=C1NC1=CO", "tautomer_b": "O=CC1NC1[N+](=O)[O-]", "delta_h_a_to_b_kcal_per_mol": -49.2, "delta_g_a_to_b_kcal_per_mol": -48.1}
{"tautomer_a": "O=CC1NC1=[N+]([O-])O", "tautomer_b": "O=CC1NC1[N+](=O)[O-]", "delta_h_a_to_b_kcal_per_mol": -31.4, "delta_g_a_to_b_kcal_per_mol": -30.7}
{"tautomer_a": "CC(O)=CCC(O)C1CC1", "tautomer_b": "CC(=O)CCC(O)C1CC1", "delta_h_a_to_b_kcal_per_mol": -7.6, "delta_g_a_to_b_kcal_per_mol": -8.2}
{"tautomer_a": "C=C(O)CCC(O)C1CC1", "tautomer_b": "CC(=O)CCC(O)C1CC1", "delta_h_a_to_b_kcal_per_mol": -11.3, "delta_g_a_to_b_kcal_per_mol": -11.8}
{"tautomer_a": "CON1CC(CN)C=C1O", "tautomer_b": "CON1CC(CN)CC1=O", "delta_h_a_to_b_kcal_per_mol": -19.9, "delta_g_a_to_b_kcal_per_mol": -20.2}